**Isomers of C12H11F3O3 (calculated, isolated molecules, 298.15 K, machine-learned potential, ±0.3 kcal/mol)**

isomer: enthalpy above the lowest of these (kcal/mol)
O=C1OC[C@H](c2ccc(C(F)(F)F)cc2)[C@@H]1CO: 1.1
O=C1OC[C@H](c2ccc(C(F)(F)F)cc2)[C@H]1CO: 0.0